**Effects of one substituent, calculated (gas phase, 298.15 K, machine-learned potential, ±2 kJ/mol)**

Bond dissociation enthalpy

substituent	molecule	product	bond dissociation enthalpy (kJ/mol)
hydroxy	ONC(=S)NC1CO1	ONC(=S)[N]C1CO1 + [H]	397.8
nitro	O=[N+]([O-])NC(=S)NC1CO1	O=[N+]([O-])NC(=S)[N]C1CO1 + [H]	408.6
H	NC(=S)NC1CO1	NC(=S)[N]C1CO1 + [H]	403.8
carboxy	O=C(O)NC(=S)NC1CO1	O=C(O)NC(=S)[N]C1CO1 + [H]	413.3
cyclopropyl	S=C(NC1CC1)NC1CO1	S=C([N]C1CO1)NC1CC1 + [H]	403.4

Oxime formation with NO

substituent	molecule	product	reaction enthalpy (kJ/mol)
methyl	CC(O)CC(=O)CN(C)C	CC(O)CC(CN(C)C)=NO + O	-43.4
H	CN(C)CC(=O)CCO	CN(C)CC(CCO)=NO + O	-51.9
4-chlorophenyl	CN(C)CC(=O)CC(O)c1ccc(Cl)cc1	CN(C)CC(CC(O)c1ccc(Cl)cc1)=NO + O	-48.8
hydroxy	CN(C)CC(=O)CC(O)O	CN(C)CC(CC(O)O)=NO + O	-55.2
aminomethyl	CN(C)CC(=O)CC(O)CN	CN(C)CC(CC(O)CN)=NO + O	-48.7

Proton affinity

substituent	molecule	product	proton affinity (kJ/mol)
methylsulfonyl	CCC(N)CS(C)(=O)=O	CCC([NH3+])CS(C)(=O)=O	940.0
hydroxy	CCC(N)CO	CCC([NH3+])CO	937.3
carboxymethyl	CCC(N)CCC(=O)O	CCC([NH3+])CCC(=O)O	970.7
H	CCC(C)N	CCC(C)[NH3+]	928.5
allyl	C=CCCC(N)CC	C=CCCC([NH3+])CC	951.2